Computed conformers (gas phase, atoms numbered as in the SMILES, hydrogens last, machine-learned potential, ±0.4 kJ/mol)

CNCN(C)[C@@H](C)O[C@@H]1CCC[C@@H](Cl)C1:

conformer: shape | ΔE (kJ/mol)
- 1: C1-N2-C3-N4 180°; N2-C3-N4-C5 166°; C3-N4-C6-C7 169°; N4-C6-O8-C9 140°; C6-O8-C9-C10 -84°; O8 on C9 equatorial; Cl14 on C13 axial | 0.0
- 2: C1-N2-C3-N4 180°; N2-C3-N4-C5 167°; C3-N4-C6-C7 151°; N4-C6-O8-C9 65°; C6-O8-C9-C10 180°; O8 on C9 equatorial; Cl14 on C13 axial | 4.5
- 3: C1-N2-C3-N4 179°; N2-C3-N4-C5 71°; C3-N4-C6-C7 92°; N4-C6-O8-C9 68°; C6-O8-C9-C10 -148°; O8 on C9 equatorial; Cl14 on C13 axial | 4.9
- 4: C1-N2-C3-N4 -54°; N2-C3-N4-C5 -68°; C3-N4-C6-C7 -62°; N4-C6-O8-C9 111°; C6-O8-C9-C10 -159°; O8 on C9 equatorial; Cl14 on C13 axial | 6.2
- 5: C1-N2-C3-N4 94°; N2-C3-N4-C5 56°; C3-N4-C6-C7 -48°; N4-C6-O8-C9 110°; C6-O8-C9-C10 -159°; O8 on C9 axial; Cl14 on C13 equatorial | 8.2

CNCN(C)[C@@H](C)O[C@@H]1CCC[C@H](Cl)C1:

- 1: C1-N2-C3-N4 58°; N2-C3-N4-C5 75°; C3-N4-C6-C7 -52°; N4-C6-O8-C9 69°; C6-O8-C9-C10 -152°; O8 on C9 equatorial; Cl14 on C13 equatorial | 0.0
- 2: C1-N2-C3-N4 167°; N2-C3-N4-C5 -51°; C3-N4-C6-C7 -54°; N4-C6-O8-C9 60°; C6-O8-C9-C10 -165°; O8 on C9 equatorial; Cl14 on C13 equatorial | 7.7
- 3: C1-N2-C3-N4 173°; N2-C3-N4-C5 166°; C3-N4-C6-C7 -46°; N4-C6-O8-C9 66°; C6-O8-C9-C10 -151°; O8 on C9 equatorial; Cl14 on C13 equatorial; hydrogen bond N2-H···O8 2.15 Å | 9.1
- 4: C1-N2-C3-N4 74°; N2-C3-N4-C5 68°; C3-N4-C6-C7 171°; N4-C6-O8-C9 -80°; C6-O8-C9-C10 -111°; O8 on C9 equatorial; Cl14 on C13 equatorial | 13.5
- 5: C1-N2-C3-N4 -160°; N2-C3-N4-C5 88°; C3-N4-C6-C7 174°; N4-C6-O8-C9 123°; C6-O8-C9-C10 -166°; O8 on C9 equatorial; Cl14 on C13 equatorial | 18.6

CNCN(C)[C@@H](C)O[C@H]1CCC[C@@H](Cl)C1:

- 1: C1-N2-C3-N4 180°; N2-C3-N4-C5 -70°; C3-N4-C6-C7 76°; N4-C6-O8-C9 69°; C6-O8-C9-C10 88°; O8 on C9 equatorial; Cl14 on C13 equatorial | 0.0
- 2: C1-N2-C3-N4 179°; N2-C3-N4-C5 70°; C3-N4-C6-C7 91°; N4-C6-O8-C9 63°; C6-O8-C9-C10 132°; O8 on C9 equatorial; Cl14 on C13 equatorial | 2.3
- 3: C1-N2-C3-N4 -54°; N2-C3-N4-C5 -70°; C3-N4-C6-C7 -62°; N4-C6-O8-C9 114°; C6-O8-C9-C10 76°; O8 on C9 equatorial; Cl14 on C13 equatorial | 3.5
- 4: C1-N2-C3-N4 73°; N2-C3-N4-C5 -85°; C3-N4-C6-C7 154°; N4-C6-O8-C9 121°; C6-O8-C9-C10 74°; O8 on C9 equatorial; Cl14 on C13 equatorial | 8.4

CNCN(C)[C@@H](C)O[C@H]1CCC[C@H](Cl)C1:

- 1: C1-N2-C3-N4 -74°; N2-C3-N4-C5 171°; C3-N4-C6-C7 175°; N4-C6-O8-C9 108°; C6-O8-C9-C10 83°; O8 on C9 equatorial; Cl14 on C13 axial | 0.0
- 2: C1-N2-C3-N4 178°; N2-C3-N4-C5 71°; C3-N4-C6-C7 -52°; N4-C6-O8-C9 58°; C6-O8-C9-C10 65°; O8 on C9 axial; Cl14 on C13 equatorial | 1.7
- 3: C1-N2-C3-N4 59°; N2-C3-N4-C5 -123°; C3-N4-C6-C7 -59°; N4-C6-O8-C9 150°; C6-O8-C9-C10 149°; O8 on C9 axial; Cl14 on C13 equatorial | 6.0
- 4: C1-N2-C3-N4 -171°; N2-C3-N4-C5 -53°; C3-N4-C6-C7 -55°; N4-C6-O8-C9 65°; C6-O8-C9-C10 132°; O8 on C9 axial; Cl14 on C13 equatorial | 8.3
- 5: C1-N2-C3-N4 108°; N2-C3-N4-C5 -52°; C3-N4-C6-C7 -57°; N4-C6-O8-C9 60°; C6-O8-C9-C10 71°; O8 on C9 axial; Cl14 on C13 equatorial | 10.0

CNCN(C)COC(=O)c1cccc(NO)c1O[C@@H]1CCNC1:

- 1: C1-N2-C3-N4 -175°; N2-C3-N4-C5 -166°; C3-N4-C6-O7 67°; N4-C6-O7-C8 -178°; C6-O7-C8-O9 -1° | 0.0
- 2: C1-N2-C3-N4 -178°; N2-C3-N4-C5 69°; C3-N4-C6-O7 -62°; N4-C6-O7-C8 -99°; C6-O7-C8-O9 -5° | 1.5
- 3: C1-N2-C3-N4 54°; N2-C3-N4-C5 69°; C3-N4-C6-O7 -65°; N4-C6-O7-C8 169°; C6-O7-C8-O9 3° | 8.1
- 4: C1-N2-C3-N4 167°; N2-C3-N4-C5 64°; C3-N4-C6-O7 -67°; N4-C6-O7-C8 179°; C6-O7-C8-O9 2° | 8.9
- 5: C1-N2-C3-N4 75°; N2-C3-N4-C5 72°; C3-N4-C6-O7 74°; N4-C6-O7-C8 178°; C6-O7-C8-O9 -1° | 14.2

CNCN(C)c1c([C@@H](C)O)ccnc1N(C)C:

- 1: C1-N2-C3-N4 170°; N2-C3-N4-C5 140°; C3-N4-C6-C7 109°; C6-C7-C8-C9 156°; C7-C8-O10-H31 57°; hydrogen bond O10-H···N2 1.92 Å | 0.0
- 2: C1-N2-C3-N4 53°; N2-C3-N4-C5 68°; C3-N4-C6-C7 111°; C6-C7-C8-C9 81°; C7-C8-O10-H31 65° | 6.4
- 3: C1-N2-C3-N4 -176°; N2-C3-N4-C5 72°; C3-N4-C6-C7 116°; C6-C7-C8-C9 83°; C7-C8-O10-H31 64° | 10.5
- 4: C1-N2-C3-N4 172°; N2-C3-N4-C5 161°; C3-N4-C6-C7 112°; C6-C7-C8-C9 90°; C7-C8-O10-H31 63° | 10.8
- 5: C1-N2-C3-N4 96°; N2-C3-N4-C5 81°; C3-N4-C6-C7 -89°; C6-C7-C8-C9 -173°; C7-C8-O10-H31 54° | 13.3